Molecules relaxed and distorted: calculated positions (pm); atoms in the order of the SMILES, hydrogens last

CO/N=C/C=C/CO

Relaxed:
atom	x (pm)	y (pm)	z (pm)
C1	185.4	191.9	-292.8
O2	87.6	96.3	-254.7
N3	91.7	82.0	-116.6
C4	4.7	-3.5	-77.3
C5	-6.7	-32.2	64.1
C6	-95.2	-120.0	113.4
C7	-108.5	-150.2	259.0
O8	-239.9	-123.8	306.6
H9	164.7	288.4	-246.8
H10	285.0	158.3	-264.3
H11	178.2	199.6	-400.8
H12	-59.7	-53.9	-149.0
H13	61.2	20.7	129.9
H14	-163.3	-171.6	46.7
H15	-33.9	-94.1	315.8
H16	-92.3	-256.3	277.6
H17	-259.2	-31.4	289.1

164 zJ higher:
atom	x (pm)	y (pm)	z (pm)
C1	185.4	191.9	-292.8
O2	87.6	96.3	-254.7
N3	91.7	82.0	-116.6
C4	4.7	-3.5	-77.3
C5	-6.7	-32.2	64.1
C6	-95.2	-120.0	113.4
C7	-108.5	-150.2	259.0
O8	-239.9	-123.8	306.6
H9	164.7	288.4	-246.8
H10	285.0	158.3	-264.3
H11	178.2	199.6	-400.8
H12	-59.7	-53.9	-149.0
H13	61.2	20.7	129.9
H14	-183.8	-187.2	26.7
H15	-33.9	-94.1	315.8
H16	-92.3	-256.3	277.6
H17	-259.2	-31.4	289.1

NC(=O)CC(=O)/N=C\c1ccco1

1441 zJ higher:
atom	x (pm)	y (pm)	z (pm)
N1	128.7	-273.3	-64.8
C2	141.3	-132.7	-122.1
O3	236.1	-69.9	-103.2
C4	12.5	-56.3	-201.2
C5	-96.1	-101.0	-123.4
O6	-153.8	-184.9	-77.8
N7	-199.5	10.9	-123.0
C8	-172.2	111.5	-37.3
C9	-79.9	133.7	70.1
C10	-69.8	215.9	180.0
C11	40.8	178.8	245.0
C12	83.3	69.8	184.2
O13	19.6	17.7	75.9
H14	189.1	-295.6	-22.1
H15	14.1	-293.7	-67.5
H16	38.9	24.9	-229.2
H17	6.9	-121.0	-289.6
H18	-232.4	195.5	-41.2
H19	-115.4	307.9	184.3
H20	95.9	248.4	318.0
H21	176.4	-10.4	215.6

Relaxed:
atom	x (pm)	y (pm)	z (pm)
N1	115.1	-264.9	-77.5
C2	137.1	-138.5	-120.7
O3	243.5	-80.8	-109.2
C4	19.9	-73.1	-192.8
C5	-112.8	-86.7	-120.7
O6	-153.8	-191.8	-76.4
N7	-192.4	27.8	-121.3
C8	-182.1	121.0	-34.8
C9	-87.4	129.4	73.9
C10	-67.9	224.3	170.1
C11	45.5	182.1	245.2
C12	86.5	65.3	188.8
O13	6.3	31.5	85.2
H14	187.2	-307.0	-21.9
H15	19.6	-295.9	-67.8
H16	45.4	31.1	-209.1
H17	8.5	-121.5	-290.1
H18	-250.0	205.3	-43.3
H19	-127.1	313.0	184.2
H20	91.0	231.5	329.2
H21	167.7	-2.0	208.8